**Conformers, calculated (isolated molecules, atoms numbered as in the SMILES, hydrogens last, machine-learned potential, ±0.4 kJ/mol)**

**CP(C)/C=C\C1CC1**

conformer  shape                                ΔE (kJ/mol)
1          C1-P2-C4-C5 129°; C4-C5-C6-C7 -144°  0.0
2          C1-P2-C4-C5 -160°; C4-C5-C6-C7 -42°  11.1
3          C1-P2-C4-C5 -133°; C4-C5-C6-C7 -35°  13.3
4          C1-P2-C4-C5 122°; C4-C5-C6-C7 -45°   14.4
5          C1-P2-C4-C5 52°; C4-C5-C6-C7 147°    18.6

**C=C(C)/C=C(/c1ccc(Cl)cc1)C1CC1**

conformer  shape                                                   ΔE (kJ/mol)
1          C1-C2-C4-C5 41°; C4-C5-C6-C7 57°; C4-C5-C13-C14 175°    0.0
2          C1-C2-C4-C5 -177°; C4-C5-C6-C7 137°; C4-C5-C13-C14 76°  0.8
3          C1-C2-C4-C5 179°; C4-C5-C6-C7 -43°; C4-C5-C13-C14 81°   0.8
4          C1-C2-C4-C5 -137°; C4-C5-C6-C7 31°; C4-C5-C13-C14 28°   5.4
5          C1-C2-C4-C5 136°; C4-C5-C6-C7 99°; C4-C5-C13-C14 -38°   14.7

**C=C(C)/C=C(\c1ccc(Cl)cc1)C1CC1**

conformer  shape                                                    ΔE (kJ/mol)
1          C1-C2-C4-C5 -171°; C4-C5-C6-C7 -120°; C4-C5-C13-C14 91°  0.0
2          C1-C2-C4-C5 179°; C4-C5-C6-C7 96°; C4-C5-C13-C14 25°     1.0
3          C1-C2-C4-C5 44°; C4-C5-C6-C7 49°; C4-C5-C13-C14 87°      1.9
4          C1-C2-C4-C5 45°; C4-C5-C6-C7 58°; C4-C5-C13-C14 -27°     5.2

**O=C(Cc1ccc(F)cc1)Oc1ccccc1**

conformer  shape                                                                      ΔE (kJ/mol)
1          O1-C2-C3-C4 -97°; C2-C3-C4-C5 75°; O1-C2-O11-C12 3°; C2-O11-C12-C13 112°   0.0
2          O1-C2-C3-C4 90°; C2-C3-C4-C5 -78°; O1-C2-O11-C12 -5°; C2-O11-C12-C13 -88°  0.1
3          O1-C2-C3-C4 -6°; C2-C3-C4-C5 85°; O1-C2-O11-C12 1°; C2-O11-C12-C13 60°     3.0
4          O1-C2-C3-C4 0°; C2-C3-C4-C5 88°; O1-C2-O11-C12 0°; C2-O11-C12-C13 86°      3.6

**CCC[C@@H](CC=O)S(C)(=O)=O**

conformer  shape                                                                                      ΔE (kJ/mol)
1          C1-C2-C3-C4 177°; C2-C3-C4-C5 60°; C3-C4-C5-C6 -93°; C4-C5-C6-O7 -11°; C3-C4-S8-C9 64°     0.0
2          C1-C2-C3-C4 179°; C2-C3-C4-C5 74°; C3-C4-C5-C6 -147°; C4-C5-C6-O7 0°; C3-C4-S8-C9 172°     0.0
3          C1-C2-C3-C4 -179°; C2-C3-C4-C5 -58°; C3-C4-C5-C6 -153°; C4-C5-C6-O7 3°; C3-C4-S8-C9 148°   0.5
4          C1-C2-C3-C4 69°; C2-C3-C4-C5 65°; C3-C4-C5-C6 -97°; C4-C5-C6-O7 -11°; C3-C4-S8-C9 68°      0.9
5          C1-C2-C3-C4 -180°; C2-C3-C4-C5 162°; C3-C4-C5-C6 -165°; C4-C5-C6-O7 16°; C3-C4-S8-C9 118°  1.7

**CO[C@@](O)(CCN)CC(C)=O**

conformer  shape                                                                                                                        ΔE (kJ/mol)
1          C1-O2-C3-O4 53°; O2-C3-O4-H15 82°; O2-C3-C5-C6 -61°; C3-C5-C6-N7 -65°; C5-C6-N7-H20 170°; hydrogen bond O4-H···N7 1.85 Å     0.0
2          C1-O2-C3-O4 44°; O2-C3-O4-H15 83°; O2-C3-C5-C6 -61°; C3-C5-C6-N7 -64°; C5-C6-N7-H20 169°; hydrogen bond O4-H···N7 1.86 Å     3.6
3          C1-O2-C3-O4 -55°; O2-C3-O4-H15 -76°; O2-C3-C5-C6 176°; C3-C5-C6-N7 -80°; C5-C6-N7-H20 -69°; hydrogen bond O4-H···O11 1.90 Å  10.2
4          C1-O2-C3-O4 -58°; O2-C3-O4-H15 -75°; O2-C3-C5-C6 172°; C3-C5-C6-N7 174°; C5-C6-N7-H20 -60°; hydrogen bond O4-H···O11 1.94 Å  11.3